**Computed conformers of CN(C)[C@H]1NC[C@H](S)C[C@H](S(C)(=O)=O)[C@]1(C)S (isolated molecules, atoms numbered as in the SMILES, hydrogens last, from a machine-learned potential, ±0.4 kJ/mol)**

conformer: shape, ΔE (kJ/mol)
1: C1-N2-C4-N5 -34°; C6-C7-S8-H29 -63°; C9-C10-S11-C12 -58°; C10-C15-S17-H39 -167°, 0.00
2: C1-N2-C4-N5 89°; C6-C7-S8-H29 169°; C9-C10-S11-C12 -58°; C10-C15-S17-H39 -166°, 0.05
3: C1-N2-C4-N5 -33°; C6-C7-S8-H29 -66°; C9-C10-S11-C12 68°; C10-C15-S17-H39 -169°, 7.20
4: C1-N2-C4-N5 69°; C6-C7-S8-H29 167°; C9-C10-S11-C12 -44°; C10-C15-S17-H39 73°, 10.43
5: C1-N2-C4-N5 -31°; C6-C7-S8-H29 -66°; C9-C10-S11-C12 75°; C10-C15-S17-H39 60°, 10.69